Computed conformers (gas phase, atoms numbered as in the SMILES, hydrogens last, ±0.4 kJ/mol)

**C[C@@]1(F)C[C@H]([C@@](F)(C#N)N[C@@H]2CC[C@H](C(=O)O)C2)S[C@@]1(Cl)C#N**

conformer	shape	energy above the lowest (kJ/mol)
1	C4-C5-C6-F7 -173°; C5-C6-N10-C11 -172°; C6-N10-C11-C12 -61°; C13-C14-C15-O16 -71°; C14-C15-O17-H37 -178°; hydrogen bond N10-H···O16 2.01 Å	0.00
2	C4-C5-C6-F7 -50°; C5-C6-N10-C11 -175°; C6-N10-C11-C12 -75°; C13-C14-C15-O16 -17°; C14-C15-O17-H37 177°	15.53
3	C4-C5-C6-F7 -173°; C5-C6-N10-C11 -177°; C6-N10-C11-C12 -139°; C13-C14-C15-O16 -85°; C14-C15-O17-H37 -176°	18.99
4	C4-C5-C6-F7 -49°; C5-C6-N10-C11 -175°; C6-N10-C11-C12 -146°; C13-C14-C15-O16 126°; C14-C15-O17-H37 -180°	22.10
5	C4-C5-C6-F7 -174°; C5-C6-N10-C11 -180°; C6-N10-C11-C12 -149°; C13-C14-C15-O16 126°; C14-C15-O17-H37 -180°	23.42

**C[C@@]1(F)C[C@@H]([C@@H](O)c2c[nH]cn2)[C@@H](O)[C@@H]1S(=O)(=O)c1cscn1**

conformer	shape	energy above the lowest (kJ/mol)
1	C4-C5-C6-O7 52°; C5-C6-O7-H31 50°; C5-C6-C8-C9 115°; C5-C13-O14-H36 -83°; C13-C15-S16-O17 -48°; hydrogen bond O7-H···O14 1.98 Å; hydrogen bond O14-H···N12 1.89 Å	0.00
2	C4-C5-C6-O7 -178°; C5-C6-O7-H31 -62°; C5-C6-C8-C9 -106°; C5-C13-O14-H36 177°; C13-C15-S16-O17 174°; hydrogen bond O7-H···O14 1.94 Å; hydrogen bond O14-H···O18 2.10 Å	1.00
3	C4-C5-C6-O7 64°; C5-C6-O7-H31 154°; C5-C6-C8-C9 24°; C5-C13-O14-H36 -39°; C13-C15-S16-O17 73°; hydrogen bond O7-H···N12 2.14 Å; hydrogen bond O14-H···O7 1.88 Å	2.22
4	C4-C5-C6-O7 179°; C5-C6-O7-H31 81°; C5-C6-C8-C9 112°; C5-C13-O14-H36 -159°; C13-C15-S16-O17 50°	14.77